Isomers, calculated (gas phase, 298.15 K)

**C8H15NO (±0.009 eV)**

| isomer | relative enthalpy (eV) |
| --- | --- |
| C=C/C(CC(C)(C)C)=N/O | 0.000 |
| C=C/C(CC(C)(C)C)=N\O | 0.052 |

**C10H14O6S2 (±0.012 eV)**

| isomer | relative enthalpy (eV) |
| --- | --- |
| COC(=O)[C@@H]1[C@H](C=O)[C@H](SCC(=O)O)OC[C@H]1S | 0.060 |
| COC(=O)[C@@H]1[C@@H](C=O)[C@H](SCC(=O)O)OC[C@H]1S | 0.000 |
| COC(=O)[C@@H]1[C@@H](C=O)[C@@H](SCC(=O)O)OC[C@@H]1S | 0.003 |
| COC(=O)[C@@H]1[C@H](C=O)[C@@H](SCC(=O)O)OC[C@@H]1S | 0.065 |

**C15H17N5O2 (±0.014 eV)**

| isomer | relative enthalpy (eV) |
| --- | --- |
| c1ccc(Oc2conn2)c(/N=N/[C@@H]2C[C@H]3CC[C@H]3CN2)c1 | 0.021 |
| c1ccc(Oc2conn2)c(/N=N/[C@@H]2C[C@@H]3CC[C@H]3CN2)c1 | 0.289 |
| c1ccc(Oc2conn2)c(/N=N/[C@@H]2C[C@@H]3CC[C@@H]3CN2)c1 | 0.000 |

**C16H20BNO2 (±0.013 eV)**

| isomer | relative enthalpy (eV) |
| --- | --- |
| OB(O)[C@@H]1CNCC[C@H]1Cc1ccc2ccccc2c1 | 0.000 |
| OB(O)[C@@H]1CNCC[C@@H]1Cc1ccc2ccccc2c1 | 0.113 |

**C5H11O4P (±0.009 eV)**

| isomer | relative enthalpy (eV) |
| --- | --- |
| CO[P@@](C)(=O)OC[C@@H]1CO1 | 0.000 |
| CO[P@@](C)(=O)OC[C@H]1CO1 | 0.021 |

**C10H11NO2 (±0.01 eV)**

| isomer | relative enthalpy (eV) |
| --- | --- |
| C#CC/C(=C\C=C)C(=O)NC(C)=O | 0.000 |
| C#CC/C(=C/C=C)C(=O)NC(C)=O | 0.054 |

**C14H15NO3S (±0.04 eV)**

| isomer | relative enthalpy (eV) |
| --- | --- |
| C=Cc1cccc2nc(CCO)c(S(C)(=O)=O)cc12 | 0.384 |
| C=C([C@@H]1CCCO1)S(=O)(=O)c1ccc2[nH]ccc2c1 | 0.832 |
| NS(=O)(=O)c1ccccc1OCCc1ccccc1 | 0.000 |

**C15H28N2O4 (±0.013 eV)**

| isomer | relative enthalpy (eV) |
| --- | --- |
| CC(C)(C)CC(C)(C)[C@@H]1CN(C(=O)O)[C@@H]1OCC/C=N\O | 0.049 |
| CC(C)(C)CC(C)(C)[C@@H]1CN(C(=O)O)[C@H]1OCC/C=N\O | 0.000 |
| CC(C)(C)CC(C)(C)[C@@H]1CN(C(=O)O)[C@@H]1OCC/C=N/O | 0.084 |
| CC(C)(C)CC(C)(C)[C@@H]1CN(C(=O)O)[C@H]1OCC/C=N/O | 0.019 |